Electron affinities of radicals, calculated (isolated molecules, 298.15 K, machine-learned potential, ±0.6 kcal/mol)

radical	anion	electron affinity (kcal/mol)
C[C](C#N)c1ccc([N+](=O)[O-])cc1	C[C-](C#N)c1ccc([N+](=O)[O-])cc1	63.4